Distorted molecules, computed positions (Å), displacements from the relaxed shape (Å), forces (eV/Å, ±0.009) and work on the way back, half of force times distance (eV). Atoms in the order of the SMILES, hydrogens last

# O=C(Cc1ccncc1)Cc1ccc(Cl)cc1

atom,x (Å),y (Å),z (Å),dx (Å),dy (Å),dz (Å),Fx (eV/Å),Fy (eV/Å),Fz (eV/Å),work (eV)
O1,-1.099,1.692,-2.723,-0.036,0.042,0.038,0.441,-0.048,-0.143,0.012
C2,-1.292,0.845,-1.881,0.020,0.012,0.022,-1.038,-0.078,-0.478,0.016
C3,-0.799,-0.580,-2.028,-0.022,0.008,-0.029,1.348,0.327,1.482,0.035
C4,0.627,-0.681,-1.391,0.017,-0.009,0.012,-2.311,0.842,-2.129,0.036
C5,0.893,-1.536,-0.395,-0.010,0.022,-0.021,1.726,-1.766,2.472,0.054
C6,2.208,-1.557,0.164,0.024,0.010,-0.004,-0.772,0.768,-1.090,0.003
N7,3.204,-0.754,-0.267,0.034,0.016,-0.020,-0.903,-0.836,0.678,0.029
C8,2.871,0.067,-1.256,-0.011,-0.001,-0.009,0.784,0.975,-0.776,0.001
C9,1.623,0.136,-1.867,-0.012,-0.020,-0.015,0.866,0.593,-0.018,0.011
C10,-2.141,1.165,-0.672,-0.005,-0.025,0.005,0.265,1.141,0.454,0.014
C11,-1.412,0.777,0.587,0.019,-0.019,-0.008,-0.707,-0.092,0.058,0.006
C12,-1.886,-0.287,1.344,-0.010,-0.016,-0.026,2.006,0.508,1.253,0.030
C13,-1.131,-0.671,2.501,0.038,0.012,0.006,-3.532,-1.921,-1.234,0.082
C14,-0.026,-0.028,2.840,-0.024,-0.011,0.001,3.082,2.087,0.550,0.048
Cl15,0.895,-0.537,4.227,-0.007,0.004,0.009,-0.083,-0.077,0.014,0.000
C16,0.485,1.084,2.116,0.030,0.023,0.025,-3.535,-1.538,-1.680,0.092
C17,-0.259,1.473,0.977,0.007,0.010,0.001,0.855,-0.386,1.123,-0.002
H18,-0.759,-0.843,-3.055,-0.016,0.003,0.002,0.071,-0.119,-0.928,0.002
H19,-1.444,-1.263,-1.496,-0.007,0.020,-0.016,-0.261,-0.172,0.127,0.002
H20,0.166,-2.223,0.039,0.021,-0.004,0.017,0.050,0.316,-0.254,0.002
H21,2.416,-2.219,0.976,-0.008,0.021,-0.005,0.242,-0.288,0.335,0.005
H22,3.686,0.739,-1.585,-0.006,0.035,-0.005,-0.584,-0.424,0.090,0.006
H23,1.435,0.851,-2.662,-0.028,-0.016,-0.013,0.054,-0.118,0.116,0.001
H24,-3.105,0.668,-0.705,-0.017,0.009,0.045,-0.041,-0.334,-0.219,0.006
H25,-2.358,2.255,-0.693,-0.023,-0.004,0.025,0.257,-0.645,-0.032,0.002
H26,-2.771,-0.816,1.085,0.012,-0.023,-0.008,-0.519,-0.289,-0.185,-0.001
H27,-1.505,-1.527,3.088,0.009,-0.015,-0.008,0.389,0.595,-0.254,0.002
H28,1.344,1.579,2.372,-0.024,0.014,-0.003,1.910,0.982,0.752,0.017
H29,0.096,2.311,0.392,0.001,0.019,0.011,-0.060,-0.005,-0.084,0.001

Sum of the work: 0.512 eV. Energy above the relaxed shape: 0.504 eV

# COC/C=C\c1cccc(C(F)F)c1

atom,x (Å),y (Å),z (Å),dx (Å),dy (Å),dz (Å),Fx (eV/Å),Fy (eV/Å),Fz (eV/Å),work (eV)
C1,3.033,-1.025,-1.015,-0.012,0.026,-0.002,0.761,-1.015,0.738,0.018
O2,2.316,-1.233,0.192,-0.015,0.027,0.006,-0.084,-0.165,-0.379,0.003
C3,1.188,-2.069,-0.058,0.008,-0.013,-0.016,-1.331,1.997,0.983,0.026
C4,0.413,-2.223,1.261,-0.023,0.017,0.020,2.908,-1.900,-2.045,0.070
C5,-0.554,-1.467,1.657,0.021,0.002,-0.010,-2.971,1.547,1.990,0.040
C6,-1.087,-0.260,1.003,0.023,0.014,0.004,-2.265,-0.190,0.303,0.027
C7,-2.516,0.005,1.057,-0.034,0.011,-0.007,3.061,-0.240,-0.088,0.053
C8,-3.009,1.124,0.430,0.013,0.024,0.006,-2.365,-0.579,0.519,0.021
C9,-2.200,1.974,-0.270,-0.001,0.003,0.011,1.844,0.565,-0.843,0.005
C10,-0.802,1.723,-0.357,0.029,-0.002,-0.024,-2.089,0.657,0.810,0.041
C11,0.097,2.706,-1.033,0.012,0.024,0.005,-0.598,-0.827,-1.296,0.017
F12,-0.542,3.369,-2.056,0.035,0.025,-0.033,0.002,-0.255,0.506,0.012
F13,1.106,2.014,-1.597,-0.008,0.002,0.028,0.718,-0.270,-0.448,0.009
C14,-0.289,0.635,0.334,-0.003,0.015,0.022,2.591,0.065,-0.922,0.014
H15,3.938,-0.480,-0.774,0.018,-0.026,-0.005,-0.095,0.311,0.035,0.005
H16,2.441,-0.521,-1.743,0.006,-0.008,0.003,-0.470,0.552,-0.579,0.004
H17,3.367,-1.990,-1.424,0.000,0.011,0.026,-0.178,0.080,-0.048,0.000
H18,1.503,-2.990,-0.473,0.015,0.042,-0.038,0.347,-1.182,-0.225,0.018
H19,0.507,-1.578,-0.797,-0.035,0.001,-0.004,0.488,-0.270,0.320,0.009
H20,0.727,-3.063,1.857,-0.003,0.016,-0.002,-0.077,-0.173,0.240,0.002
H21,-1.100,-1.743,2.600,-0.024,0.010,0.014,0.659,0.265,-0.930,0.013
H22,-3.109,-0.683,1.606,0.018,0.001,-0.002,-0.652,-0.348,0.289,0.006
H23,-4.117,1.275,0.491,-0.032,-0.010,0.019,1.190,0.137,-0.194,0.022
H24,-2.600,2.827,-0.788,0.013,-0.002,0.000,-0.131,0.135,-0.029,0.001
H25,0.552,3.442,-0.432,0.029,0.010,-0.053,0.254,0.907,0.985,0.018
H26,0.829,0.453,0.267,0.046,0.000,-0.028,-1.518,0.194,0.308,0.039

Sum of the work: 0.492 eV. Energy above the relaxed shape: 0.496 eV

# C[C@@H](CO)P(=O)(O)O

atom,x (Å),y (Å),z (Å),dx (Å),dy (Å),dz (Å),Fx (eV/Å),Fy (eV/Å),Fz (eV/Å),work (eV)
C1,-1.211,1.527,-0.198,-0.096,0.102,-0.092,5.169,-0.324,3.751,0.437
C2,-0.444,0.218,0.464,-0.135,-0.016,0.057,3.748,1.105,-8.986,0.518
C3,-1.029,-1.060,0.094,0.009,0.000,0.012,-0.383,-2.157,0.708,-0.003
O4,-0.141,-2.295,0.641,0.143,-0.133,0.041,-3.895,0.739,-1.986,0.368
P5,1.406,0.144,-0.414,0.072,-0.053,-0.066,-0.034,1.801,-0.440,0.034
O6,1.522,0.196,-1.996,0.236,0.144,-0.193,-0.318,-0.693,5.346,0.603
O7,2.039,1.682,0.161,-0.019,0.158,0.020,-1.055,-3.826,-0.857,0.301
O8,2.118,-1.027,0.589,-0.010,-0.140,0.112,5.139,8.399,-2.570,0.758
H9,-1.959,1.227,0.461,0.155,-0.196,0.132,-2.952,1.292,0.147,0.346
H10,-0.505,2.519,0.258,0.127,0.157,0.099,-2.511,-2.954,-1.895,0.485
H11,-1.205,1.255,-1.225,0.004,-0.127,-0.034,-0.588,0.722,-0.831,0.033
H12,-0.112,0.306,1.365,0.066,0.002,-0.125,1.226,0.617,5.855,0.325
H13,-1.972,-0.931,0.658,0.058,0.112,0.120,-0.224,-1.639,-0.463,0.126
H14,-1.162,-1.275,-1.005,-0.020,-0.124,-0.003,0.046,0.567,1.246,0.037
H15,-0.715,-3.041,0.249,-0.068,-0.064,-0.002,1.685,1.456,1.118,0.105
H16,2.169,1.924,-0.754,-0.166,-0.116,-0.132,0.605,1.256,-0.580,0.085
H17,1.520,-1.639,0.607,-0.037,0.024,0.005,-5.658,-6.359,0.438,-0.029

Sum of the work: 4.529 eV. Energy above the relaxed shape: 5.050 eV

# C=C/C=C(\Cl)C(=O)CC(C)=O

atom,x (Å),y (Å),z (Å),dx (Å),dy (Å),dz (Å),Fx (eV/Å),Fy (eV/Å),Fz (eV/Å),work (eV)
C1,2.105,0.767,-2.907,0.009,0.015,-0.002,-0.938,-0.925,1.253,0.012
C2,1.092,-0.108,-2.632,0.005,-0.017,0.018,1.103,1.090,-0.143,0.008
C3,0.656,-0.347,-1.278,0.019,-0.002,0.022,0.062,0.489,0.455,-0.005
C4,-0.404,-1.124,-0.958,-0.015,0.018,-0.015,0.704,0.154,0.890,0.011
Cl5,-1.307,-1.998,-2.098,0.022,-0.007,0.014,-0.307,-0.209,-0.499,0.006
C6,-0.850,-1.315,0.455,-0.011,-0.001,-0.006,1.051,1.171,-0.556,0.005
O7,-1.873,-1.864,0.722,-0.002,0.024,-0.011,-1.425,-0.912,0.325,0.011
C8,-0.004,-0.706,1.553,-0.027,0.007,-0.013,1.415,0.092,-0.188,0.018
C9,-0.277,0.798,1.751,0.003,0.026,0.017,-1.438,-2.452,-0.029,0.034
C10,-1.590,1.090,2.420,-0.018,-0.017,-0.001,0.762,0.986,0.524,0.016
O11,0.476,1.594,1.303,-0.014,-0.019,-0.026,1.118,1.693,-0.382,0.019
H12,2.623,1.298,-2.106,0.019,0.025,-0.002,-0.197,-0.182,-0.222,0.004
H13,2.439,0.920,-3.897,0.013,-0.021,0.018,0.216,0.201,-0.845,0.008
H14,0.573,-0.610,-3.435,-0.006,-0.008,0.021,0.034,-0.076,-0.028,0.000
H15,1.181,0.216,-0.462,0.024,0.035,0.047,-0.583,-0.676,-0.893,0.040
H16,1.085,-0.821,1.328,0.002,0.011,-0.035,-0.905,0.026,0.299,0.006
H17,-0.266,-1.259,2.440,-0.015,-0.014,-0.034,-0.021,-0.109,0.361,0.005
H18,-1.488,0.874,3.490,-0.007,0.019,0.011,-0.114,-0.091,-0.196,0.002
H19,-1.764,2.157,2.308,0.023,-0.008,-0.008,-0.303,-0.015,0.026,0.004
H20,-2.389,0.496,2.011,-0.004,-0.007,-0.007,-0.233,-0.254,-0.152,-0.002

Sum of the work: 0.201 eV. Energy above the relaxed shape: 0.200 eV